# Enthalpies of isomers, computed (isolated molecules, 298.15 K)

## C8H10OS (±0.5 kcal/mol)

isomer: relative enthalpy (kcal/mol)
Cc1cccc(OCS)c1: 0.0
CC[C@H]1O[C@@H]1c1cccs1: 20.6

## C4H10O3SSi (±0.19 kcal/mol)

C[S@](=O)[C@@H](C[SiH3])C(=O)O: 0.0
C[S@](=O)[C@H](C[SiH3])C(=O)O: 0.2

## C12H22O5S (±0.8 kcal/mol)

CC(C)[C@H]1C[C@H](C=O)CO[C@@]1(CCO)S(C)(=O)=O: 0.0
CO[C@H]1CC[C@@]2(C)OC[C@H](OCS(C)(=O)=O)[C@H]2C1: 6.3

## C5H8FNO2 (±0.19 kcal/mol)

O=[N+]([O-])[C@H]1CC[C@H](F)C1: 0.0
O=[N+]([O-])[C@H]1CC[C@@H](F)C1: 2.0

## C8H17NS2 (±0.2 kcal/mol)

CS[C@H]1SCCC[C@H]1N(C)C: 0.0
CS[C@H]1SCCC[C@@H]1N(C)C: 0.7

## C7H5NO4S (±0.6 kcal/mol)

O=C(O)c1cc([N+](=O)[O-])ccc1S: 0.0
O=C(O)c1cc(S)cc([N+](=O)[O-])c1: 0.5

## C8H6N4S (±0.2 kcal/mol)

C(=N\c1ncccn1)/c1nccs1: 0.0
C(=N/c1ncccn1)/c1nccs1: 3.8

## C4H7ClS (±0.3 kcal/mol)

Cl[C@H]1CCSC1: 0.0
Cl[C@H]1CCCS1: 0.2
C/C(=C/S)CCl: 13.7
S/C=C\CCCl: 15.9
CS/C(C)=C/Cl: 16.2
SC/C=C/CCl: 16.8
CSC/C=C\Cl: 18.0
S[C@H]1CC[C@@H]1Cl: 18.2
CS/C=C\CCl: 18.3
C=CCSCCl: 19.2
S[C@H]1C[C@H]1CCl: 22.4
CS[C@H]1C[C@@H]1Cl: 26.1